**Electron affinities of radicals (computed, gas phase, 298.15 K, ±0.5 kcal/mol)**

| radical | anion | electron affinity (kcal/mol) |
| --- | --- | --- |
| N#C[C](O)CN | N#C[C-](O)CN | 26.6 |
| [CH2]C(=O)NC1COO1 | [CH2-]C(=O)NC1COO1 | 48.3 |
| CC(C)(C)c1ccc([S])s1 | CC(C)(C)c1ccc([S-])s1 | 51.2 |
| CP(C)[N]c1ccc2ccccc2n1 | CP(C)[N-]c1ccc2ccccc2n1 | 54.4 |
| [CH2]S(=O)(=O)c1cscc1C(N)=O | [CH2-]S(=O)(=O)c1cscc1C(N)=O | 65.7 |
| N#CC([O])CN | N#CC([O-])CN | 69.3 |
| CC(=O)[N]C1COO1 | CC(=O)[N-]C1COO1 | 76.7 |
| CS(=O)(=O)c1cscc1C([NH])=O | CS(=O)(=O)c1cscc1C([NH-])=O | 80.7 |